Weakest bonds, calculated (isolated molecules, 298.15 K, ±2 kJ/mol)

molecule: weakest bond | bond dissociation enthalpy (kJ/mol)
O=CCC=CCC(=O)OO: O-O | 192.4